# Computed conformers (gas phase, atoms numbered as in the SMILES, hydrogens last, from a machine-learned potential, ±0.1 kcal/mol)

## N#CCOCC(F)F

conformer: shape | relative energy (kcal/mol)
1: C2-C3-O4-C5 -66°; C3-O4-C5-C6 -90°; O4-C5-C6-F7 68° | 0.00
2: C2-C3-O4-C5 -65°; C3-O4-C5-C6 -177°; O4-C5-C6-F7 -174° | 0.05
3: C2-C3-O4-C5 -65°; C3-O4-C5-C6 -179°; O4-C5-C6-F7 173° | 0.54
4: C2-C3-O4-C5 61°; C3-O4-C5-C6 83°; O4-C5-C6-F7 55° | 0.96
5: C2-C3-O4-C5 -165°; C3-O4-C5-C6 -83°; O4-C5-C6-F7 -175° | 1.38

13
N#CCOCC(F)F conformer 1, 0.00 kcal/mol
N -1.5855 1.6553 -2.2638
C -0.7146 1.5566 -1.5105
C 0.3833 1.3895 -0.5403
O 0.9248 0.0892 -0.5884
C 0.0424 -0.9365 -0.1799
C 0.1558 -1.1840 1.3040
F -0.3206 -0.1131 1.9974
F -0.6104 -2.2516 1.6310
H 0.0132 1.6470 0.4521
H 1.1908 2.0675 -0.8024
H -0.9976 -0.7128 -0.4298
H 0.3411 -1.8421 -0.7029
H 1.1774 -1.3650 1.6333

13
N#CCOCC(F)F conformer 2, 0.05 kcal/mol
N 2.9558 -0.9222 -0.9045
C 2.3035 -0.0957 -0.4277
C 1.4349 0.9389 0.1680
O 0.2611 0.3953 0.7073
C -0.5822 -0.1694 -0.2738
C -1.8263 -0.6353 0.4343
F -2.6004 -1.3051 -0.4552
F -2.5383 0.4272 0.8759
H 1.2141 1.6858 -0.5996
H 1.9673 1.4215 0.9829
H -0.1085 -1.0263 -0.7598
H -0.8627 0.5691 -1.0306
H -1.6183 -1.2839 1.2830

13
N#CCOCC(F)F conformer 3, 0.54 kcal/mol
N 1.8785 0.6133 -2.5268
C 1.2620 -0.1742 -1.9474
C 0.4829 -1.1659 -1.1806
O -0.5115 -0.5707 -0.3928
C 0.0149 0.2428 0.6335
C -1.1559 0.7814 1.4128
F -0.6783 1.4369 2.5007
F -1.8458 1.6726 0.6675
H 1.1799 -1.7505 -0.5728
H -0.0188 -1.8332 -1.8759
H 0.6485 -0.3400 1.3088
H 0.5882 1.0819 0.2307
H -1.8447 0.0055 1.7423

13
N#CCOCC(F)F conformer 4, 0.96 kcal/mol
N -2.6722 -0.1990 1.6555
C -2.0760 -0.4110 0.6882
C -1.2767 -0.6574 -0.5270
O -0.5059 0.4677 -0.8841
C 0.4400 0.8817 0.0745
C 1.7365 0.1095 0.0064
F 2.2585 0.1650 -1.2389
F 1.5299 -1.2070 0.2936
H -1.9504 -0.8397 -1.3596
H -0.6656 -1.5445 -0.3656
H 0.0435 0.8167 1.0917
H 0.6635 1.9238 -0.1446
H 2.4750 0.4942 0.7101

## N#CCOCCC(=O)O

1: C2-C3-O4-C5 -65°; C3-O4-C5-C6 -168°; O4-C5-C6-C7 70°; C5-C6-C7-O8 24°; C6-C7-O9-H16 -178° | 0.00
2: C2-C3-O4-C5 -68°; C3-O4-C5-C6 -179°; O4-C5-C6-C7 178°; C5-C6-C7-O8 -4°; C6-C7-O9-H16 179° | 0.71
3: C2-C3-O4-C5 66°; C3-O4-C5-C6 175°; O4-C5-C6-C7 -61°; C5-C6-C7-O8 134°; C6-C7-O9-H16 -179° | 1.03
4: C2-C3-O4-C5 87°; C3-O4-C5-C6 -74°; O4-C5-C6-C7 87°; C5-C6-C7-O8 10°; C6-C7-O9-H16 179° | 1.07
5: C2-C3-O4-C5 66°; C3-O4-C5-C6 180°; O4-C5-C6-C7 70°; C5-C6-C7-O8 28°; C6-C7-O9-H16 -178° | 1.21

16
N#CCOCCC(=O)O conformer 1, 0.00 kcal/mol
N -2.3978 1.4415 2.8073
C -1.4493 1.5739 2.1602
C -0.2416 1.7005 1.3177
O -0.3433 0.9577 0.1367
C -0.3990 -0.4425 0.3717
C -0.2140 -1.1200 -0.9609
C 1.1962 -0.9660 -1.4654
O 2.1633 -0.7660 -0.7798
O 1.2652 -1.1153 -2.8014
H 0.6237 1.3917 1.9111
H -0.1189 2.7429 1.0355
H 0.4014 -0.7348 1.0567
H -1.3626 -0.7104 0.8117
H -0.9107 -0.7252 -1.6974
H -0.4111 -2.1894 -0.8668
H 2.1984 -1.0386 -3.0367

16
N#CCOCCC(=O)O conformer 2, 0.71 kcal/mol
N -1.6536 2.3182 2.4991
C -1.9218 1.7652 1.5203
C -2.2397 1.0507 0.2671
O -1.4602 -0.0992 0.0983
C -0.0886 0.2003 -0.1187
C 0.6207 -1.1192 -0.3029
C 2.0789 -0.9214 -0.5939
O 2.6220 0.1412 -0.7477
O 2.7339 -2.0950 -0.6741
H -3.2791 0.7349 0.3008
H -2.1116 1.7494 -0.5649
H 0.3239 0.7449 0.7341
H 0.0235 0.8291 -1.0062
H 0.5188 -1.7397 0.5867
H 0.1784 -1.6796 -1.1270
H 3.6545 -1.8799 -0.8711

16
N#CCOCCC(=O)O conformer 3, 1.03 kcal/mol
N 0.2557 -0.5708 -3.8399
C -0.3858 -0.2894 -2.9207
C -1.1737 0.0735 -1.7247
O -0.6327 -0.4649 -0.5518
C 0.6369 0.0841 -0.2291
C 1.0382 -0.4830 1.1126
C 0.0711 -0.1301 2.2106
O -0.3591 -0.8920 3.0321
O -0.2484 1.1834 2.1977
H -1.2334 1.1648 -1.6745
H -2.1779 -0.3277 -1.8316
H 1.3713 -0.1915 -0.9904
H 0.5665 1.1742 -0.1844
H 1.1088 -1.5660 1.0688
H 2.0151 -0.0818 1.3869
H -0.8527 1.3171 2.9385

16
N#CCOCCC(=O)O conformer 4, 1.07 kcal/mol
N 2.4982 0.5137 -0.9465
C 1.4697 0.2028 -1.3730
C 0.1529 -0.2198 -1.8919
O -0.3677 -1.3149 -1.1829
C -1.1146 -0.9887 -0.0185
C -0.2714 -0.5297 1.1603
C 0.0186 0.9473 1.1644
O -0.4929 1.7609 0.4366
O 0.9073 1.2715 2.1134
H -0.5174 0.6408 -1.8628
H 0.2852 -0.5395 -2.9231
H -1.8654 -0.2314 -0.2566
H -1.6204 -1.9145 0.2414
H -0.8043 -0.7417 2.0897
H 0.6674 -1.0798 1.2073
H 1.0550 2.2231 2.0423

## N#CCOCCCO

1: C2-C3-O4-C5 -66°; C3-O4-C5-C6 -179°; O4-C5-C6-C7 -60°; C5-C6-C7-O8 75°; C6-C7-O8-H17 -50°; hydrogen bond O8-H···O4 2.06 Å | 0.00
2: C2-C3-O4-C5 -66°; C3-O4-C5-C6 -177°; O4-C5-C6-C7 60°; C5-C6-C7-O8 -74°; C6-C7-O8-H17 47°; hydrogen bond O8-H···O4 2.04 Å | 0.06
3: C2-C3-O4-C5 71°; C3-O4-C5-C6 -173°; O4-C5-C6-C7 68°; C5-C6-C7-O8 65°; C6-C7-O8-H17 -163° | 0.58
4: C2-C3-O4-C5 67°; C3-O4-C5-C6 175°; O4-C5-C6-C7 -65°; C5-C6-C7-O8 -61°; C6-C7-O8-H17 -71° | 0.67
5: C2-C3-O4-C5 -68°; C3-O4-C5-C6 -178°; O4-C5-C6-C7 -179°; C5-C6-C7-O8 -61°; C6-C7-O8-H17 -178° | 0.91

17
N#CCOCCCO conformer 1, 0.00 kcal/mol
N 3.4558 -0.6594 0.2718
C 2.4474 -1.1993 0.1064
C 1.1445 -1.8668 -0.0884
O 0.1061 -0.9525 -0.3078
C -0.1649 -0.1376 0.8358
C -1.3112 0.7925 0.5110
C -1.0185 1.7197 -0.6593
O -1.0746 1.0637 -1.9116
H 1.2058 -2.5070 -0.9646
H 0.9458 -2.4901 0.7884
H -0.4081 -0.7858 1.6838
H 0.7325 0.4373 1.0869
H -1.5055 1.3921 1.4030
H -2.2115 0.2157 0.2959
H -1.7670 2.5083 -0.7013
H -0.0423 2.1969 -0.5127
H -0.5343 0.2725 -1.8376

17
N#CCOCCCO conformer 2, 0.06 kcal/mol
N -2.7596 2.7602 -0.0347
C -2.2804 1.8428 -0.5489
C -1.6401 0.6765 -1.1888
O -0.8570 -0.0563 -0.2870
C 0.2816 0.6717 0.1807
C 1.0895 -0.2240 1.0916
C 1.5848 -1.4910 0.4114
O 0.5626 -2.4488 0.2124
H -2.4154 0.0119 -1.5610
H -1.0468 1.0339 -2.0356
H 0.8799 0.9820 -0.6843
H -0.0539 1.5685 0.7082
H 0.4955 -0.4936 1.9657
H 1.9476 0.3548 1.4400
H 2.0657 -1.2318 -0.5398
H 2.3336 -1.9755 1.0351
H -0.1876 -1.9814 -0.1650

17
N#CCOCCCO conformer 3, 0.58 kcal/mol
N 1.3719 -3.0410 -0.5091
C 1.0790 -2.3895 0.3998
C 0.7066 -1.5415 1.5519
O 0.4273 -0.2263 1.1719
C -0.7948 -0.1142 0.4443
C -0.9017 1.3054 -0.0600
C 0.1360 1.6138 -1.1179
O -0.1579 0.8014 -2.2481
H -0.1442 -2.0083 2.0578
H 1.5459 -1.5121 2.2424
H -0.7924 -0.8110 -0.3978
H -1.6298 -0.3621 1.1070
H -0.7904 1.9960 0.7768
H -1.8944 1.4522 -0.4878
H 0.0924 2.6724 -1.3849
H 1.1332 1.3938 -0.7320
H 0.6134 0.7710 -2.8143

17
N#CCOCCCO conformer 4, 0.67 kcal/mol
N -0.9609 -2.1789 -3.2337
C -0.1245 -1.7749 -2.5458
C 0.9237 -1.2470 -1.6468
O 0.5282 -0.0691 -1.0070
C -0.5426 -0.2788 -0.0914
C -0.8035 1.0280 0.6193
C 0.3638 1.4621 1.4888
O 0.6528 0.5199 2.5136
H 1.1786 -2.0301 -0.9263
H 1.8053 -1.0176 -2.2397
H -1.4319 -0.6105 -0.6347
H -0.2581 -1.0544 0.6265
H -1.0128 1.8026 -0.1208
H -1.6998 0.9158 1.2345
H 1.2671 1.5290 0.8878
H 0.1675 2.4492 1.9141
H -0.0530 0.5548 3.1614

## N#CCOCCO

1: C2-C3-O4-C5 66°; C3-O4-C5-C6 174°; O4-C5-C6-O7 -63°; C5-C6-O7-H14 58° | 0.00
2: C2-C3-O4-C5 68°; C3-O4-C5-C6 -177°; O4-C5-C6-O7 64°; C5-C6-O7-H14 -55° | 0.42
3: C2-C3-O4-C5 -180°; C3-O4-C5-C6 -176°; O4-C5-C6-O7 63°; C5-C6-O7-H14 -58° | 1.38
4: C2-C3-O4-C5 -54°; C3-O4-C5-C6 -67°; O4-C5-C6-O7 72°; C5-C6-O7-H14 64° | 1.60
5: C2-C3-O4-C5 66°; C3-O4-C5-C6 80°; O4-C5-C6-O7 59°; C5-C6-O7-H14 -46° | 1.62

14
N#CCOCCO conformer 1, 0.00 kcal/mol
N -0.4486 -3.1599 1.2387
C 0.1821 -2.4279 0.6045
C 0.9745 -1.4705 -0.1939
O 0.2101 -0.3802 -0.6232
C -0.2316 0.4478 0.4480
C -0.9005 1.6431 -0.1786
O 0.0030 2.3981 -0.9591
H 1.3439 -1.9789 -1.0808
H 1.8285 -1.1494 0.4095
H 0.6299 0.7636 1.0447
H -0.9329 -0.0989 1.0853
H -1.2702 2.3028 0.6036
H -1.7513 1.3054 -0.7763
H 0.3630 1.8048 -1.6223

14
N#CCOCCO conformer 2, 0.42 kcal/mol
N 1.3696 -1.7668 -2.3754
C 0.7218 -0.8446 -2.1189
C -0.0978 0.3344 -1.7733
O -0.6171 0.2622 -0.4757
C 0.3855 0.3508 0.5321
C -0.3149 0.1925 1.8566
O -0.9010 -1.0845 1.9899
H -0.9405 0.3857 -2.4581
H 0.5175 1.2288 -1.9092
H 0.8866 1.3229 0.4733
H 1.1224 -0.4457 0.3968
H 0.4106 0.2923 2.6616
H -1.0625 0.9833 1.9660
H -1.4800 -1.2111 1.2344

14
N#CCOCCO conformer 3, 1.38 kcal/mol
N -1.3901 2.4947 -2.5821
C -1.3300 1.8405 -1.6324
C -1.2802 1.0231 -0.4168
O -0.1420 0.2045 -0.4724
C -0.0354 -0.6215 0.6781
C 1.2686 -1.3675 0.5572
O 2.3726 -0.4882 0.5745
H -2.1959 0.4264 -0.3592
H -1.2507 1.6878 0.4522
H -0.8791 -1.3190 0.7219
H -0.0325 -0.0031 1.5813
H 1.3839 -2.0363 1.4077
H 1.2557 -1.9682 -0.3561
H 2.2551 0.1267 -0.1540

14
N#CCOCCO conformer 4, 1.60 kcal/mol
N -1.9949 1.9552 0.8535
C -0.9056 1.8020 0.4982
C 0.4727 1.5391 0.0399
O 0.5050 0.7044 -1.0929
C -0.1804 -0.5325 -0.9655
C 0.4346 -1.4923 0.0303
O 0.2478 -1.1020 1.3827
H 0.9289 2.4795 -0.2583
H 1.0235 1.1174 0.8801
H -1.2323 -0.3546 -0.7137
H -0.1411 -0.9740 -1.9597
H 0.0226 -2.4898 -0.1496
H 1.5113 -1.5383 -0.1226
H -0.6921 -1.1142 1.5776

## N#CCOC[SiH3]

1: C2-C3-O4-C5 67°; C3-O4-C5-Si6 -180° | 0.00
2: C2-C3-O4-C5 -180°; C3-O4-C5-Si6 -180° | 1.49
3: C2-C3-O4-C5 -67°; C3-O4-C5-Si6 -84° | 1.67
4: C2-C3-O4-C5 -80°; C3-O4-C5-Si6 73° | 2.90
5: C2-C3-O4-C5 180°; C3-O4-C5-Si6 -83° | 3.28

13
N#CCOC[SiH3] conformer 1, 0.00 kcal/mol
N 1.0077 0.8846 3.0231
C 0.3405 0.1676 2.4092
C -0.4952 -0.7400 1.5976
O -0.7790 -0.2070 0.3335
C 0.3803 -0.0919 -0.4919
Si -0.1558 0.6381 -2.1428
H 0.0237 -1.7002 1.5191
H -1.4436 -0.8936 2.1063
H 0.8406 -1.0775 -0.6315
H 1.1270 0.5528 -0.0145
H 1.0278 0.6877 -3.0226
H -1.1905 -0.2179 -2.7485
H -0.6837 1.9972 -1.9369

13
N#CCOC[SiH3] conformer 2, 1.49 kcal/mol
N 2.7427 -2.1053 -1.8265
C 1.9309 -1.3079 -1.6284
C 0.9036 -0.2848 -1.4141
O 0.4124 -0.4016 -0.1035
C -0.5933 0.5714 0.1582
Si -1.1860 0.3410 1.9317
H 1.3485 0.7009 -1.5831
H 0.1059 -0.4291 -2.1496
H -1.4299 0.4525 -0.5416
H -0.1925 1.5824 0.0140
H -2.2322 1.3506 2.1859
H -1.7466 -1.0106 2.0937
H -0.0636 0.5405 2.8635

13
N#CCOC[SiH3] conformer 3, 1.67 kcal/mol
N 1.7680 -2.7993 0.0837
C 0.9364 -2.1104 0.4961
C -0.1180 -1.2076 1.0032
O -0.9497 -0.7413 -0.0219
C -0.2739 0.1297 -0.9431
Si -0.2264 1.9154 -0.3254
H -0.7449 -1.7588 1.6994
H 0.3700 -0.3922 1.5446
H -0.8462 0.0811 -1.8690
H 0.7233 -0.2586 -1.1739
H 0.5679 2.7288 -1.2654
H -1.6006 2.4389 -0.2416
H 0.3941 1.9743 1.0133

13
N#CCOC[SiH3] conformer 4, 2.90 kcal/mol
N 2.1071 -1.7590 -0.1442
C 0.9547 -1.6994 -0.0740
C -0.5193 -1.6146 -0.0061
O -1.0350 -0.5563 -0.7582
C -0.9567 0.7166 -0.1087
Si 0.7450 1.5520 0.0440
H -0.9275 -2.5335 -0.4211
H -0.8131 -1.5481 1.0457
H -1.4364 0.6563 0.8761
H -1.5781 1.3739 -0.7173
H 0.4382 2.9650 0.3473
H 1.5452 0.9928 1.1461
H 1.4758 1.4543 -1.2297

## N#CCOCc1ccc(Cl)cc1

1: C2-C3-O4-C5 59°; C3-O4-C5-C6 60°; O4-C5-C6-C7 -113° | 0.00
2: C2-C3-O4-C5 67°; C3-O4-C5-C6 -179°; O4-C5-C6-C7 -103° | 1.40
3: C2-C3-O4-C5 179°; C3-O4-C5-C6 -67°; O4-C5-C6-C7 131° | 2.00
4: C2-C3-O4-C5 -83°; C3-O4-C5-C6 67°; O4-C5-C6-C7 63° | 2.07
5: C2-C3-O4-C5 179°; C3-O4-C5-C6 -179°; O4-C5-C6-C7 -147° | 3.03